Calculated conformers (gas phase, atoms numbered as in the SMILES, hydrogens last, ±0.004 eV):

**O=C(OC[N+](=O)[O-])c1cccc(F)c1**

conformer: shape | relative energy (eV)
- 1: O1-C2-O3-C4 3°; C2-O3-C4-N5 79°; O3-C4-N5-O6 178°; O1-C2-C8-C9 1° | 0.000
- 2: O1-C2-O3-C4 -5°; C2-O3-C4-N5 -79°; O3-C4-N5-O6 -178°; O1-C2-C8-C9 177° | 0.001
- 3: O1-C2-O3-C4 0°; C2-O3-C4-N5 180°; O3-C4-N5-O6 90°; O1-C2-C8-C9 -180° | 0.181

**C=Cc1cc2csnc2cc1C(N)=O**

- 1: C1-C2-C3-C4 38°; C10-C11-C12-N13 -46°; C11-C12-N13-H21 -17° | 0.000
- 2: C1-C2-C3-C4 -33°; C10-C11-C12-N13 -41°; C11-C12-N13-H21 -16° | 0.018
- 3: C1-C2-C3-C4 149°; C10-C11-C12-N13 121°; C11-C12-N13-H21 173° | 0.091

**CC[C@@H](C(=O)c1ccccc1)n1cnnn1**

- 1: C1-C2-C3-C4 176°; C2-C3-C4-O5 96°; C3-C4-C6-C7 175°; C2-C3-N12-C13 -64° | 0.000
- 2: C1-C2-C3-C4 178°; C2-C3-C4-O5 10°; C3-C4-C6-C7 -175°; C2-C3-N12-C13 -68° | 0.004
- 3: C1-C2-C3-C4 69°; C2-C3-C4-O5 20°; C3-C4-C6-C7 177°; C2-C3-N12-C13 -68° | 0.014

**C=CCN/C=C/S(C)(=O)=O**

- 1: C1-C2-C3-N4 4°; C2-C3-N4-C5 80°; C3-N4-C5-C6 -8°; C5-C6-S7-C8 111° | 0.000
- 2: C1-C2-C3-N4 125°; C2-C3-N4-C5 77°; C3-N4-C5-C6 9°; C5-C6-S7-C8 -108° | 0.023
- 3: C1-C2-C3-N4 -15°; C2-C3-N4-C5 174°; C3-N4-C5-C6 -10°; C5-C6-S7-C8 108° | 0.030
- 4: C1-C2-C3-N4 128°; C2-C3-N4-C5 -72°; C3-N4-C5-C6 -1°; C5-C6-S7-C8 110° | 0.031
- 5: C1-C2-C3-N4 -6°; C2-C3-N4-C5 80°; C3-N4-C5-C6 -162°; C5-C6-S7-C8 109° | 0.054

**C(=N/Cc1nnon1)/N1[C@@H]2CCCC[C@H]2C[C@@H]2CNCC[C@@H]21**

- 1: C1-N2-C3-C4 116°; N2-C3-C4-N5 64°; N2-C1-N9-C10 168°; N9 on C10 equatorial; C16 on C15 equatorial; C16 on C17 axial; N9 on C22 equatorial | 0.000
- 2: C1-N2-C3-C4 161°; N2-C3-C4-N5 71°; N2-C1-N9-C10 -161°; N9 on C10 equatorial; C16 on C15 equatorial; C16 on C17 axial; N9 on C22 equatorial | 0.108
- 3: C1-N2-C3-C4 141°; N2-C3-C4-N5 66°; N2-C1-N9-C10 -18°; N9 on C10 equatorial; C16 on C15 equatorial; C16 on C17 axial; N9 on C22 equatorial | 0.142
- 4: C1-N2-C3-C4 125°; N2-C3-C4-N5 165°; N2-C1-N9-C10 -9°; N9 on C10 equatorial; C16 on C15 equatorial; C16 on C17 axial; N9 on C22 equatorial | 0.165
- 5: C1-N2-C3-C4 131°; N2-C3-C4-N5 76°; N2-C1-N9-C10 108°; N9 on C10 equatorial; C16 on C15 equatorial; C16 on C17 axial; N9 on C22 equatorial | 0.180

**C(=N\Cc1nnon1)/N1[C@@H]2CCCC[C@@H]2C[C@H]2CNCC[C@@H]21**

- 1: C1-N2-C3-C4 -110°; N2-C3-C4-N5 64°; N2-C1-N9-C10 -1°; N9 on C10 axial; C16 on C15 equatorial; C16 on C17 equatorial; N9 on C22 equatorial | 0.000
- 2: C1-N2-C3-C4 115°; N2-C3-C4-N5 155°; N2-C1-N9-C10 3°; N9 on C10 axial; C16 on C15 equatorial; C16 on C17 equatorial; N9 on C22 equatorial | 0.070
- 3: C1-N2-C3-C4 -108°; N2-C3-C4-N5 66°; N2-C1-N9-C10 6° | 0.173
- 4: C1-N2-C3-C4 121°; N2-C3-C4-N5 71°; N2-C1-N9-C10 5° | 0.186
- 5: C1-N2-C3-C4 108°; N2-C3-C4-N5 68°; N2-C1-N9-C10 -135° | 0.236